Distorted molecules: computed positions (Å), relaxed positions (Å), forces (eV/Å, ±0.009) and work on the way back, half of force times distance (eV); atoms in the order of the SMILES, hydrogens last

N/C=C\CCCl

{"atoms": ["N", "C", "C", "C", "C", "Cl", "H", "H", "H", "H", "H", "H", "H", "H"],
 "positions": [[-1.937, 0.594, 0.638], [-1.276, -0.661, 0.789], [0.055, -0.893, 0.624], [1.052, 0.235, 0.321], [1.45, 0.229, -1.176], [0.081, 0.719, -2.169], [-1.533, 1.154, 0.012], [-2.936, 0.533, 0.48], [-1.969, -1.463, 1.059], [0.388, -1.879, 0.839], [0.705, 1.215, 0.586], [1.954, 0.021, 0.882], [1.758, -0.78, -1.474], [2.241, 0.91, -1.34]],
 "relaxed_positions": [[-1.934, 0.577, 0.636], [-1.286, -0.646, 0.779], [0.03, -0.86, 0.65], [1.035, 0.198, 0.309], [1.443, 0.229, -1.152], [0.085, 0.747, -2.202], [-1.514, 1.192, -0.041], [-2.923, 0.495, 0.477], [-1.928, -1.465, 1.078], [0.391, -1.865, 0.821], [0.668, 1.186, 0.596], [1.948, 0.027, 0.885], [1.74, -0.755, -1.507], [2.247, 0.938, -1.33]],
 "forces": [[-1.41, -3.432, 2.915], [-0.166, 0.438, -0.383], [-1.349, 1.928, 0.36], [-0.163, -1.816, -0.977], [-0.41, -0.957, 1.283], [-0.282, 0.121, -0.41], [1.886, 2.668, -2.884], [0.403, -0.161, 0.099], [0.459, 0.177, -0.021], [0.442, -0.504, -0.015], [-0.357, 0.374, 0.25], [0.316, 0.119, 0.178], [-0.153, 0.316, -0.042], [0.784, 0.731, -0.352]],
 "work": [[0.024], [0.006], [0.053], [0.041], [0.017], [0.008], [0.145], [0.006], [0.009], [-0.003], [0.002], [0.0], [0.006], [0.011]]}

Sum of the work: 0.325 eV. Energy above the relaxed shape: 0.314 eV

CP(C)/C(=C\C(N)=O)C1CC1

{"atoms": ["C", "P", "C", "C", "C", "C", "N", "O", "C", "C", "C", "H", "H", "H", "H", "H", "H", "H", "H", "H", "H", "H", "H", "H", "H"],
 "positions": [[0.874, 0.047, 2.591], [0.942, -0.991, 1.149], [-0.666, -1.922, 1.429], [0.407, 0.127, -0.226], [0.321, -0.223, -1.547], [0.632, -1.639, -2.066], [0.741, -1.771, -3.287], [0.739, -2.63, -1.268], [0.139, 1.506, 0.133], [-1.232, 1.982, 0.532], [-0.663, 2.434, -0.762], [1.019, -0.55, 3.515], [-0.09, 0.565, 2.708], [1.604, 0.788, 2.601], [-0.595, -2.517, 2.306], [-1.496, -1.196, 1.485], [-0.803, -2.587, 0.548], [0.167, 0.528, -2.225], [0.884, -0.986, -3.867], [1.037, -2.671, -3.67], [0.898, 2.044, 0.811], [-1.456, 2.638, 1.381], [-2.066, 1.165, 0.42], [-1.023, 2.113, -1.681], [-0.354, 3.564, -0.79]],
 "relaxed_positions": [[0.822, 0.094, 2.589], [0.924, -1.018, 1.122], [-0.654, -1.922, 1.399], [0.418, 0.137, -0.228], [0.358, -0.248, -1.517], [0.637, -1.619, -1.983], [0.763, -1.746, -3.339], [0.731, -2.581, -1.238], [0.133, 1.553, 0.135], [-1.275, 1.946, 0.513], [-0.651, 2.48, -0.748], [0.951, -0.544, 3.464], [-0.124, 0.626, 2.681], [1.641, 0.812, 2.59], [-0.545, -2.513, 2.309], [-1.495, -1.24, 1.523], [-0.831, -2.593, 0.564], [0.132, 0.49, -2.279], [0.904, -0.935, -3.911], [1.098, -2.629, -3.68], [0.901, 2.026, 0.732], [-1.412, 2.616, 1.348], [-2.036, 1.189, 0.398], [-1.037, 2.105, -1.683], [-0.354, 3.516, -0.764]],
 "forces": [[-1.844, -0.059, 1.515], [-0.275, -1.682, -1.058], [0.145, 0.668, -1.837], [0.096, -0.999, -0.726], [1.163, -3.003, 2.39], [-0.942, -0.253, 9.665], [1.116, -1.674, -7.432], [-0.299, 2.178, -1.488], [0.882, 2.755, 1.438], [-3.052, -2.538, -0.069], [1.76, 3.553, 1.494], [-0.024, 0.066, -0.691], [0.107, -0.141, 0.011], [1.485, 1.225, -0.069], [0.048, -0.405, 0.864], [0.265, -0.408, 0.139], [0.052, 0.477, 0.634], [-0.513, 1.628, -1.765], [-0.069, 0.691, -0.599], [-0.274, 0.543, 0.408], [-0.853, -1.025, -1.417], [0.574, -0.127, -0.495], [1.611, 1.597, 0.259], [-0.761, -0.721, -1.192], [-0.398, -2.346, 0.023]],
 "work": [[0.045], [0.039], [0.028], [-0.004], [0.095], [0.396], [0.185], [0.032], [0.064], [0.112], [0.103], [0.019], [-0.006], [0.043], [0.002], [0.012], [0.003], [0.026], [0.03], [0.001], [0.064], [0.022], [0.04], [0.009], [0.057]]}

Sum of the work: 1.416 eV. Energy above the relaxed shape: 1.367 eV